# Conformers of N#Cc1ccc(CC(=O)Oc2ccccc2)cc1 (calculated, isolated molecules, atoms numbered as in the SMILES, hydrogens last, from a machine-learned potential, ±0.1 kcal/mol)

conformer	shape	energy above the lowest (kcal/mol)
1	C5-C6-C7-C8 -91°; C6-C7-C8-O9 -96°; C7-C8-O10-C11 -172°; C8-O10-C11-C12 -118°	0.00
2	C5-C6-C7-C8 85°; C6-C7-C8-O9 -94°; C7-C8-O10-C11 -173°; C8-O10-C11-C12 72°	0.01
3	C5-C6-C7-C8 -103°; C6-C7-C8-O9 -90°; C7-C8-O10-C11 -173°; C8-O10-C11-C12 77°	0.04
4	C5-C6-C7-C8 -106°; C6-C7-C8-O9 -94°; C7-C8-O10-C11 -176°; C8-O10-C11-C12 121°	0.09
5	C5-C6-C7-C8 87°; C6-C7-C8-O9 -4°; C7-C8-O10-C11 179°; C8-O10-C11-C12 -123°	0.65